# Geometry and vibrations (computed, gas phase, Å, at the energy minimum)

## COc1ccc(C2=C[C@@H]2C(F)F)cc1, C11H10F2O

Frequencies (harmonic, cm-1): 41, 47, 49, 86, 120, 149, 236, 252, 265, 287, 340, 410, 421, 447, 473, 492, 533, 575, 609, 653, 665, 701, 746, 813, 829, 850, 906, 963, 982, 1008, 1029, 1055, 1079, 1081, 1092, 1127, 1145, 1182, 1183, 1195, 1214, 1248, 1290, 1324, 1333, 1342, 1379, 1445, 1452, 1480, 1508, 1517, 1548, 1620, 1656, 1817, 3026, 3087, 3096, 3096, 3163, 3189, 3190, 3210, 3225, 3297
Zero-point energy: 484 kJ/mol
Entropy at 298.15 K (vibrations below 60 cm^-1 counted as 60): 474.4 J/(mol K)
Rotational constants (GHz): 1.789, 0.289, 0.253

24
C11H10F2O
C -2.2365 0.2316 -0.7097
C 0.5198 0.2145 -0.3729
H -0.2022 -3.3039 2.7064
O -2.1029 1.9668 -2.2592
C 0.3539 -1.6152 1.2494
H -2.0316 3.4613 -3.5951
C -1.3270 2.8902 -3.0009
F 3.3038 -0.3980 1.9723
C -1.4370 1.1303 -1.4267
F 3.2834 -1.9914 3.4608
H 1.8412 -0.6231 3.3108
H -0.6267 2.3750 -3.6598
H 1.5921 0.2056 -0.2310
H -0.7782 3.5622 -2.3398
H -2.2742 -1.3587 0.7156
C -0.0553 1.1229 -1.2582
H 2.3277 -2.6870 1.0742
H -3.3058 0.2597 -0.8605
C 0.3299 -2.5789 2.1218
C 1.6946 -2.0902 1.7279
C 2.4750 -1.2339 2.6675
C -1.6565 -0.6633 0.1638
H 0.5776 1.8081 -1.7995
C -0.2652 -0.6847 0.3428

## COc1ccc(C2=C[C@@H]2c2ccc(Cl)cc2)cc1, C16H13ClO

Frequencies (harmonic, cm-1): 20, 24, 36, 75, 85, 123, 141, 183, 237, 250, 262, 288, 311, 357, 389, 416, 417, 440, 459, 494, 517, 532, 592, 634, 641, 660, 683, 702, 733, 744, 808, 824, 828, 841, 849, 850, 902, 958, 963, 980, 982, 996, 1029, 1031, 1054, 1079, 1112, 1120, 1125, 1138, 1183, 1190, 1193, 1213, 1230, 1254, 1288, 1293, 1320, 1331, 1340, 1377, 1442, 1450, 1480, 1507, 1517, 1529, 1546, 1620, 1620, 1645, 1656, 1814, 3024, 3076, 3094, 3162, 3173, 3180, 3187, 3188, 3208, 3209, 3210, 3223, 3281
Zero-point energy: 635 kJ/mol
Entropy at 298.15 K (vibrations below 60 cm^-1 counted as 60): 532.2 J/(mol K)
Rotational constants (GHz): 0.702, 0.155, 0.137

31
C16H13ClO
H -0.2093 -0.5598 1.2348
H -0.7657 -2.9443 0.9949
H -2.3583 -5.8359 -0.3716
H 3.7724 1.3967 -1.5331
C 4.0170 2.1427 0.4596
H -2.8039 0.4060 -2.0233
C -2.6864 -1.6635 -1.5069
H -1.3643 3.4957 -1.2656
C 1.2350 2.3062 0.5498
H 1.5210 3.0461 2.5414
C 3.2712 1.7589 -0.6475
C -2.1148 -2.6188 -0.6582
C -1.0876 2.7149 -0.5823
Cl 5.7467 2.0363 0.4037
H -2.1820 -4.7209 1.0004
H -0.8449 -4.9287 -0.1589
C -0.2521 2.3807 0.6272
C -1.2203 -2.2245 0.3326
H -0.6198 2.6750 1.6086
C -2.3621 -0.3303 -1.3660
O -2.4969 -3.9008 -0.8801
C 2.0097 2.6854 1.6451
C 3.3975 2.6089 1.6096
C -1.4647 0.0841 -0.3702
C -1.1042 1.4693 -0.2123
H -3.3794 -1.9976 -2.2654
C -1.9297 -4.8943 -0.0467
C -0.9059 -0.8747 0.4694
H 1.3022 1.5397 -1.4540
C 1.8864 1.8433 -0.5952
H 3.9933 2.9045 2.4603

## COc1ccc(C2=C[C@@H]2c2ccc(F)cc2)cc1, C16H13FO

Frequencies (harmonic, cm-1): 21, 24, 36, 75, 97, 125, 153, 200, 239, 264, 281, 291, 366, 402, 415, 422, 424, 449, 488, 500, 524, 548, 606, 635, 647, 661, 691, 736, 745, 771, 809, 826, 830, 849, 852, 856, 902, 956, 958, 977, 980, 997, 1029, 1032, 1054, 1079, 1107, 1124, 1136, 1174, 1183, 1190, 1214, 1229, 1251, 1266, 1288, 1299, 1320, 1331, 1340, 1379, 1450, 1452, 1480, 1507, 1517, 1546, 1550, 1620, 1642, 1656, 1658, 1812, 3024, 3074, 3094, 3161, 3175, 3182, 3187, 3188, 3208, 3212, 3213, 3224, 3281
Zero-point energy: 639 kJ/mol
Entropy at 298.15 K (vibrations below 60 cm^-1 counted as 60): 522.0 J/(mol K)
Rotational constants (GHz): 0.808, 0.182, 0.161

31
C16H13FO
H -0.9428 3.7255 0.9082
C -0.6248 2.7096 1.0485
H 5.0970 1.2516 1.6900
C -2.7938 -4.2553 -1.3310
H -4.2558 -0.6105 -1.4117
C 3.1934 1.7842 -1.0632
H 3.3129 1.8801 -2.1323
C -2.6816 0.4144 -0.3659
O -3.3861 -2.9711 -1.3889
H 0.1003 -1.0668 0.8661
C -0.8564 -0.9674 0.3710
C 1.8065 1.7477 0.9263
H -3.1490 1.3870 -0.4375
H -2.6531 -4.5778 -0.2983
H -3.4856 -4.9259 -1.8287
C 0.4722 1.8294 1.5893
C -3.3028 -0.6908 -0.9091
C -1.4453 0.2905 0.2859
C -1.4703 -2.0896 -0.1796
C -0.7752 1.4338 0.8494
H -1.8343 -4.2689 -1.8504
H -0.9859 -3.0502 -0.1028
C 1.9470 1.8769 -0.4569
C 2.9494 1.5202 1.6918
C 4.2068 1.4254 1.1042
H 2.8561 1.4160 2.7652
H 0.5139 1.6542 2.6628
H 1.0696 2.0478 -1.0667
F 5.5131 1.4697 -0.8487
C 4.3026 1.5606 -0.2672
C -2.6982 -1.9502 -0.8200

## COc1ccc([C@@H]2C=C2C(C)C)cc1, C13H16O

Frequencies (harmonic, cm-1): 27, 35, 52, 84, 137, 163, 187, 220, 228, 247, 271, 281, 319, 362, 406, 425, 452, 477, 520, 563, 616, 649, 674, 725, 749, 760, 824, 843, 850, 878, 932, 946, 960, 974, 979, 1012, 1028, 1050, 1085, 1120, 1123, 1138, 1162, 1183, 1191, 1203, 1213, 1253, 1280, 1310, 1334, 1335, 1355, 1390, 1403, 1421, 1455, 1479, 1493, 1496, 1506, 1507, 1514, 1518, 1552, 1629, 1663, 1822, 3015, 3018, 3035, 3037, 3071, 3084, 3110, 3115, 3119, 3123, 3155, 3168, 3174, 3201, 3217, 3271
Zero-point energy: 670 kJ/mol
Entropy at 298.15 K (vibrations below 60 cm^-1 counted as 60): 494.4 J/(mol K)
Rotational constants (GHz): 1.724, 0.312, 0.297

30
C13H16O
C -0.5487 0.6269 -2.6309
H -0.8711 -2.7667 1.1511
H -2.6268 2.3567 1.0185
C -1.1340 2.0350 -0.6927
H -2.5269 2.1448 -3.8157
C 1.0928 -2.0921 1.6491
H -1.6818 -0.5163 0.5147
C 1.4831 0.2650 1.3725
H 2.8541 -4.6500 2.5804
H -3.2116 1.4096 -2.3637
C -0.2708 1.8319 0.5282
C -2.5357 2.1843 -2.7269
C 0.1835 0.4680 0.9264
C -0.6620 -0.6447 0.8544
O 1.4353 -3.3713 1.9704
C -0.2190 -1.9065 1.2079
H 0.4371 2.6150 0.7944
H -0.4770 2.7593 -2.5320
H -1.1866 -0.1983 -2.3133
C -1.1349 1.9618 -2.1713
H 2.1562 1.1105 1.4437
H 0.4416 0.4659 -2.2079
C 2.7659 -3.5851 2.3932
H 3.4783 -3.2918 1.6197
H -0.4734 0.6040 -3.7175
H 2.9664 -1.1126 2.0760
H 2.9838 -3.0358 3.3111
C 1.9488 -1.0002 1.7349
C -1.7347 2.1811 0.4457
H -2.9321 3.1513 -2.4203

## COc1ccc([C@@H]2C=C2C2CC2)cc1, C13H14O

Frequencies (harmonic, cm-1): 26, 45, 69, 84, 132, 165, 183, 237, 249, 285, 360, 403, 425, 452, 472, 512, 552, 594, 644, 668, 705, 746, 756, 791, 825, 834, 843, 851, 885, 903, 946, 974, 979, 988, 1028, 1053, 1059, 1084, 1086, 1109, 1125, 1129, 1183, 1191, 1203, 1208, 1213, 1219, 1256, 1279, 1311, 1335, 1368, 1390, 1456, 1471, 1479, 1506, 1508, 1518, 1552, 1629, 1664, 1837, 3018, 3067, 3084, 3150, 3154, 3155, 3167, 3176, 3181, 3202, 3216, 3239, 3252, 3279
Zero-point energy: 612 kJ/mol
Entropy at 298.15 K (vibrations below 60 cm^-1 counted as 60): 474.7 J/(mol K)
Rotational constants (GHz): 1.610, 0.337, 0.322

28
C13H14O
H 1.1654 0.2026 -4.5951
H 2.8435 -0.9970 -0.6782
C -0.6674 1.1548 1.5402
C 1.6697 0.2477 -1.9568
C 1.9980 -0.3254 -0.7261
H 2.2337 1.5728 -4.2056
C -0.1537 1.4020 -0.8949
H -0.9947 2.0804 -0.9708
H -1.3366 -1.6845 0.6691
H 1.5172 -0.4792 1.3481
C 0.1582 0.8422 0.3371
H -1.4590 1.8765 1.3438
C -1.7404 -2.0517 1.6003
H 2.9034 0.1058 -4.9519
C 0.5884 1.1166 -2.0425
H -3.3272 -0.5105 1.6260
C -0.8969 0.1107 2.6031
O 2.4648 -0.1039 -3.0063
C -2.9262 -1.3495 2.1736
H 0.5862 1.5271 3.6273
H -1.3961 -1.6414 3.7604
H 0.3116 1.5750 -2.9794
C -0.0960 1.0746 2.9325
H -3.6466 -1.9294 2.7287
C -1.5672 -1.1575 2.8099
C 1.2518 -0.0293 0.4000
H -1.6475 -3.1141 1.7624
C 2.1637 0.4845 -4.2547